**Conformers (calculated, gas phase, atoms numbered as in the SMILES, hydrogens last, from a machine-learned potential, ±0.004 eV)**

**CN(C)[C@@]1(Cl)CC[C@H]1N**

conformer: shape | ΔE (eV)
1: C1-N2-C4-Cl5 60°; C7-C8-N9-H21 51° | 0.000
2: C1-N2-C4-Cl5 -68°; C7-C8-N9-H21 58° | 0.015
3: C1-N2-C4-Cl5 -72°; C7-C8-N9-H21 -175° | 0.024
4: C1-N2-C4-Cl5 56°; C7-C8-N9-H21 38° | 0.042
5: C1-N2-C4-Cl5 75°; C7-C8-N9-H21 -177° | 0.327

**CC(C)(C)[C@@H](NC(=O)c1ccccc1)[N+](=O)[O-]**

1: C1-C2-C5-N6 66°; C2-C5-N6-C7 -120°; C5-N6-C7-O8 9°; N6-C7-C9-C10 -155°; C2-C5-N15-O16 90° | 0.000
2: C1-C2-C5-N6 -175°; C2-C5-N6-C7 -162°; C5-N6-C7-O8 8°; N6-C7-C9-C10 -22°; C2-C5-N15-O16 -89° | 0.000
3: C1-C2-C5-N6 -177°; C2-C5-N6-C7 -135°; C5-N6-C7-O8 7°; N6-C7-C9-C10 161°; C2-C5-N15-O16 89° | 0.004

**Cc1ccc(C(=O)O)cc1**

1: C4-C5-C6-O7 0°; C5-C6-O8-H16 180° | 0.000
2: C4-C5-C6-O7 -19°; C5-C6-O8-H16 -8° | 0.259

18
Cc1ccc(C(=O)O)cc1 conformer 1, 0.000 eV
C -1.562 2.244 -1.206
C -0.747 1.138 -0.600
C 0.591 0.961 -0.957
C 1.338 -0.078 -0.424
C 0.754 -0.962 0.482
C 1.588 -2.057 1.026
O 2.743 -2.252 0.741
O 0.921 -2.845 1.896
C -0.579 -0.794 0.851
C -1.318 0.250 0.311
H -0.940 3.104 -1.447
H -2.035 1.908 -2.129
H -2.350 2.568 -0.529
H 1.050 1.647 -1.656
H 2.374 -0.219 -0.695
H 1.555 -3.515 2.180
H -1.029 -1.477 1.555
H -2.352 0.378 0.601

18
Cc1ccc(C(=O)O)cc1 conformer 2, 0.259 eV
C 2.606 0.158 -1.300
C 1.281 0.091 -0.595
C 1.170 0.456 0.748
C -0.040 0.364 1.416
C -1.179 -0.082 0.747
C -2.450 -0.165 1.527
O -2.485 -0.193 2.725
O -3.600 -0.206 0.817
C -1.078 -0.451 -0.593
C 0.142 -0.366 -1.254
H 3.185 -0.747 -1.110
H 3.192 1.004 -0.948
H 2.476 0.251 -2.376
H 2.045 0.814 1.275
H -0.127 0.635 2.458
H -3.414 -0.055 -0.114
H -1.932 -0.844 -1.132
H 0.208 -0.665 -2.291

**COC(=O)COC(=O)c1cccc(O)c1**

1: C1-O2-C3-O4 0°; O2-C3-C5-O6 -174°; C3-C5-O6-C7 74°; C5-O6-C7-O8 3°; O6-C7-C9-C10 3° | 0.000
2: C1-O2-C3-O4 3°; O2-C3-C5-O6 13°; C3-C5-O6-C7 70°; C5-O6-C7-O8 2°; O6-C7-C9-C10 2° | 0.020
3: C1-O2-C3-O4 0°; O2-C3-C5-O6 174°; C3-C5-O6-C7 -73°; C5-O6-C7-O8 -3°; O6-C7-C9-C10 179° | 0.026
4: C1-O2-C3-O4 0°; O2-C3-C5-O6 174°; C3-C5-O6-C7 -74°; C5-O6-C7-O8 -4°; O6-C7-C9-C10 -8° | 0.030
5: C1-O2-C3-O4 3°; O2-C3-C5-O6 16°; C3-C5-O6-C7 69°; C5-O6-C7-O8 1°; O6-C7-C9-C10 -177° | 0.045

**C=C[C@@H](CC)OC(=O)CCC**

1: C1-C2-C3-C4 128°; C2-C3-C4-C5 -178°; C2-C3-O6-C7 89°; C3-O6-C7-O8 4°; O6-C7-C9-C10 -144° | 0.000
2: C1-C2-C3-C4 114°; C2-C3-C4-C5 -69°; C2-C3-O6-C7 154°; C3-O6-C7-O8 0°; O6-C7-C9-C10 -163° | 0.006
3: C1-C2-C3-C4 127°; C2-C3-C4-C5 -65°; C2-C3-O6-C7 85°; C3-O6-C7-O8 4°; O6-C7-C9-C10 -172° | 0.013
4: C1-C2-C3-C4 117°; C2-C3-C4-C5 179°; C2-C3-O6-C7 131°; C3-O6-C7-O8 0°; O6-C7-C9-C10 167° | 0.019
5: C1-C2-C3-C4 -121°; C2-C3-C4-C5 63°; C2-C3-O6-C7 154°; C3-O6-C7-O8 0°; O6-C7-C9-C10 -179° | 0.024

**CC(C)(C)CCCCc1ccccc1**

1: C1-C2-C5-C6 59°; C2-C5-C6-C7 177°; C5-C6-C7-C8 179°; C6-C7-C8-C9 61°; C7-C8-C9-C10 70° | 0.000
2: C1-C2-C5-C6 64°; C2-C5-C6-C7 -174°; C5-C6-C7-C8 -180°; C6-C7-C8-C9 -62°; C7-C8-C9-C10 -73° | 0.001
3: C1-C2-C5-C6 180°; C2-C5-C6-C7 177°; C5-C6-C7-C8 65°; C6-C7-C8-C9 60°; C7-C8-C9-C10 72° | 0.007
4: C1-C2-C5-C6 177°; C2-C5-C6-C7 177°; C5-C6-C7-C8 179°; C6-C7-C8-C9 178°; C7-C8-C9-C10 -88° | 0.008
5: C1-C2-C5-C6 60°; C2-C5-C6-C7 175°; C5-C6-C7-C8 66°; C6-C7-C8-C9 175°; C7-C8-C9-C10 88° | 0.034